**Effects of one substituent (calculated, gas phase, 298.15 K, ±0.5 kcal/mol)**

Bond dissociation enthalpy:

substituent: molecule, product, bond dissociation enthalpy (kcal/mol)
- vinyl: C=CCOc1cccc(CO)c1, [CH2]C=C + [O]c1cccc(CO)c1, 51.8
- carboxy: O=C(O)COc1cccc(CO)c1, [CH2]C(=O)O + [O]c1cccc(CO)c1, 59.8
- carbamoyl: NC(=O)COc1cccc(CO)c1, [CH2]C(N)=O + [O]c1cccc(CO)c1, 63.4
- H: COc1cccc(CO)c1, [CH3] + [O]c1cccc(CO)c1, 65.2
- amino: NCOc1cccc(CO)c1, [CH2]N + [O]c1cccc(CO)c1, 65.2
- nitro: O=[N+]([O-])COc1cccc(CO)c1, [CH2][N+](=O)[O-] + [O]c1cccc(CO)c1, 65.6
- methylsulfonyl: CS(=O)(=O)COc1cccc(CO)c1, [CH2]S(C)(=O)=O + [O]c1cccc(CO)c1, 65.6
- ethyl: CCCOc1cccc(CO)c1, [CH2]CC + [O]c1cccc(CO)c1, 67.8
- aminomethyl: NCCOc1cccc(CO)c1, [CH2]CN + [O]c1cccc(CO)c1, 68.5
- benzyl: OCc1cccc(OCCc2ccccc2)c1, [O]c1cccc(CO)c1 + [CH2]Cc1ccccc1, 68.7
- methoxy: COCOc1cccc(CO)c1, [CH2]OC + [O]c1cccc(CO)c1, 69.1
- fluoro: OCc1cccc(OCF)c1, [O]c1cccc(CO)c1 + [CH2]F, 73.4

- formyl: NC(=O)CNCC=O, NC(=O)CN[CH]C=O + [H], 75.3
- carboxy: NC(=O)CNCC(=O)O, NC(=O)CN[CH]C(=O)O + [H], 80.8
- acetamido: CC(=O)NCNCC(N)=O, CC(=O)N[CH]NCC(N)=O + [H], 90.2
- amino: NCNCC(N)=O, N[CH]NCC(N)=O + [H], 91.3
- dimethylamino: CN(C)CNCC(N)=O, CN(C)[CH]NCC(N)=O + [H], 91.5
- hydroxymethyl: NC(=O)CNCCO, NC(=O)CN[CH]CO + [H], 91.8
- ethyl: CCCNCC(N)=O, CC[CH]NCC(N)=O + [H], 93.1
- trifluoromethyl: NC(=O)CNCC(F)(F)F, NC(=O)CN[CH]C(F)(F)F + [H], 93.6
- isopropyl: CC(C)CNCC(N)=O, CC(C)[CH]NCC(N)=O + [H], 93.7
- H: CNCC(N)=O, [CH2]NCC(N)=O + [H], 93.8
- chloro: NC(=O)CNCCl, NC(=O)CN[CH]Cl + [H], 96.8
- fluoro: NC(=O)CNCF, NC(=O)CN[CH]F + [H], 99.3

Proton affinity:

substituent: molecule, product, proton affinity (kcal/mol)
- nitro: O=[N+]([O-])c1cc(Br)[nH]n1, O=[N+]([O-])c1cc(Br)[nH][nH+]1, 195.3
- trifluoromethyl: FC(F)(F)c1cc(Br)[nH]n1, FC(F)(F)c1cc(Br)[nH][nH+]1, 199.9
- fluoro: Fc1cc(Br)[nH]n1, Fc1cc(Br)[nH][nH+]1, 202.0
- methylsulfonyl: CS(=O)(=O)c1cc(Br)[nH]n1, CS(=O)(=O)c1cc(Br)[nH][nH+]1, 203.9
- carboxy: O=C(O)c1cc(Br)[nH]n1, O=C(O)c1cc(Br)[nH][nH+]1, 206.8
- carbamoyl: NC(=O)c1cc(Br)[nH]n1, NC(=O)c1cc(Br)[nH][nH+]1, 207.9
- ethynyl: C#Cc1cc(Br)[nH]n1, C#Cc1cc(Br)[nH][nH+]1, 209.9
- mercapto: Sc1cc(Br)[nH]n1, Sc1cc(Br)[nH][nH+]1, 210.0
- methoxy: COc1cc(Br)[nH]n1, COc1cc(Br)[nH][nH+]1, 214.3
- benzyl: Brc1cc(Cc2ccccc2)n[nH]1, Brc1cc(Cc2ccccc2)[nH+][nH]1, 219.9
- acetamido: CC(=O)Nc1cc(Br)[nH]n1, CC(=O)Nc1cc(Br)[nH][nH+]1, 220.0
- dimethylamino: CN(C)c1cc(Br)[nH]n1, CN(C)c1cc(Br)[nH][nH+]1, 223.2